## Computed tautomeric equilibria (gas phase, 298.15 K, ±0.009 to 0.02 eV)

tautomer A: tautomer B | ΔH (A to B) (eV) | ΔG (A to B) (eV) | B at equilibrium (%)
N=CCP: NC=CP | -0.047 | -0.039 | 82
O=C(O)C(=O)CC=CO: O=CCCC(=O)C(=O)O | -0.441 | -0.429 | >99
O=CC=CC(O)=C(O)O: O=CCCC(=O)C(=O)O | -0.964 | -0.991 | >99
O=CC=CC(=O)C(O)O: O=CCCC(=O)C(=O)O | -1.073 | -1.041 | >99
O=C(O)C(O)=CC=CO: O=CCCC(=O)C(=O)O | -0.248 | -0.289 | >99
C=C(O)NCC#CCC1CC1: CC(=O)NCC#CCC1CC1 | -1.060 | -1.114 | >99
CC(O)=NCC#CCC1CC1: CC(=O)NCC#CCC1CC1 | -0.556 | -0.589 | >99